Computed bond dissociation enthalpy by substituent (isolated molecules, 298.15 K, from a machine-learned potential, ±0.02 eV):

substituent: molecule | product | bond dissociation enthalpy (eV)
cyanomethyl: N#CCNC(=O)NCC#N | N#CC[N]C(=O)NCC#N + [H] | 4.509
acetyl: CC(=O)NC(=O)NCC#N | CC(=O)[N]C(=O)NCC#N + [H] | 5.030
ethyl: CCNC(=O)NCC#N | CC[N]C(=O)NCC#N + [H] | 4.470
H: N#CCNC(N)=O | N#CCNC([NH])=O + [H] | 4.728
isopropyl: CC(C)NC(=O)NCC#N | CC(C)[N]C(=O)NCC#N + [H] | 4.478
2-oxopropyl: CC(=O)CNC(=O)NCC#N | CC(=O)C[N]C(=O)NCC#N + [H] | 4.593
methyl: CNC(=O)NCC#N | C[N]C(=O)NCC#N + [H] | 4.446
silyl: N#CCNC(=O)N[SiH3] | N#CCNC(=O)[N][SiH3] + [H] | 4.818
4-fluorophenyl: N#CCNC(=O)Nc1ccc(F)cc1 | N#CCNC(=O)[N]c1ccc(F)cc1 + [H] | 3.926
aminomethyl: N#CCNC(=O)NCN | N#CCNC(=O)[N]CN + [H] | 4.528
methoxymethyl: COCNC(=O)NCC#N | COC[N]C(=O)NCC#N + [H] | 4.619
oxiranyl: N#CCNC(=O)NC1CO1 | N#CCNC(=O)[N]C1CO1 + [H] | 4.422